Calculated conformers (gas phase, atoms numbered as in the SMILES, hydrogens last, from a machine-learned potential, ±0.4 kJ/mol)

**C[C@H]1[C@H]2[C@@H](SC(F)F)[C@@H](C(F)(F)F)C[C@]21C**

conformer: shape, relative energy (kJ/mol)
1: C3-C4-S5-C6 -120°; C4-S5-C6-F7 -59°; C4-C9-C10-F11 -56°, 0.0
2: C3-C4-S5-C6 -91°; C4-S5-C6-F7 -62°; C4-C9-C10-F11 63°, 0.8
3: C3-C4-S5-C6 -53°; C4-S5-C6-F7 -180°; C4-C9-C10-F11 -175°, 6.0
4: C3-C4-S5-C6 -95°; C4-S5-C6-F7 63°; C4-C9-C10-F11 -58°, 6.1

**C[C@H]1[C@@H]2C[C@H](OCc3oncc3SCc3cnsn3)O[C@H]12**

1: C4-C5-O6-C7 178°; C5-O6-C7-C8 -75°; O6-C7-C8-O9 -70°; C11-C12-S13-C14 -92°; C12-S13-C14-C15 -68°, 0.0
2: C4-C5-O6-C7 -178°; C5-O6-C7-C8 -175°; O6-C7-C8-O9 -69°; C11-C12-S13-C14 -90°; C12-S13-C14-C15 -62°, 0.2
3: C4-C5-O6-C7 179°; C5-O6-C7-C8 -179°; O6-C7-C8-O9 -109°; C11-C12-S13-C14 106°; C12-S13-C14-C15 125°, 4.6
4: C4-C5-O6-C7 177°; C5-O6-C7-C8 72°; O6-C7-C8-O9 -114°; C11-C12-S13-C14 -82°; C12-S13-C14-C15 62°, 8.1
5: C4-C5-O6-C7 179°; C5-O6-C7-C8 -81°; O6-C7-C8-O9 81°; C11-C12-S13-C14 82°; C12-S13-C14-C15 -58°, 8.9

**C[C@H]1[C@H]2CC[C@H](C#N)[C@@H]2[C@@H]1NO**

1: C9-C10-N11-O12 83°; C10-N11-O12-H26 -118°, 0.0
2: C9-C10-N11-O12 -67°; C10-N11-O12-H26 113°; hydrogen bond O12-H···N8 2.27 Å, 9.3
3: C9-C10-N11-O12 -179°; C10-N11-O12-H26 130°, 11.6
4: C9-C10-N11-O12 -50°; C10-N11-O12-H26 -129°, 24.6